Conformers of C1CSCC[C@@H]2NCOC[C@@H]3CC[C@H]3[C@H]2C1, computed (gas phase, atoms numbered as in the SMILES, hydrogens last, machine-learned potential, ±0.1 kcal/mol)

conformer: shape, energy above the lowest (kcal/mol)
- 1: differs in other angles, 0.00
- 2: differs in other angles, 6.58
- 3: differs in other angles, 7.33
- 4: differs in other angles, 7.56
- 5: differs in other angles, 10.58